## Calculated bond lengths and angles (isolated molecules, atoms numbered as in the SMILES, hydrogens last)

### C=CC/C=C/OCN(C)C

| bond | length (Å) |
| --- | --- |
| C1=C2 | 1.332 |
| C2-C3 | 1.501 |
| C3-C4 | 1.502 |
| C4=C5 | 1.337 |
| C5-O6 | 1.352 |
| O6-C7 | 1.438 |
| C7-N8 | 1.415 |
| N8-C9 | 1.453 |
| N8-C10 | 1.453 |

| angle | value (degrees) |
| --- | --- |
| C1-C2-C3 | 124.4 |
| C2-C3-C4 | 112.0 |
| C3-C4-C5 | 121.6 |
| C4-C5-O6 | 128.1 |
| C5-O6-C7 | 116.0 |
| O6-C7-N8 | 110.9 |
| C7-N8-C9 | 113.2 |
| C7-N8-C10 | 113.2 |
| C9-N8-C10 | 112.0 |

### C=CC/C=C\OCN(C)C

| bond | length (Å) |
| --- | --- |
| C1=C2 | 1.332 |
| C2-C3 | 1.505 |
| C3-C4 | 1.496 |
| C4=C5 | 1.333 |
| C5-O6 | 1.360 |
| O6-C7 | 1.438 |
| C7-N8 | 1.422 |
| N8-C9 | 1.454 |
| N8-C10 | 1.453 |

| angle | value (degrees) |
| --- | --- |
| C1-C2-C3 | 125.7 |
| C2-C3-C4 | 114.4 |
| C3-C4-C5 | 123.9 |
| C4-C5-O6 | 122.3 |
| C5-O6-C7 | 116.0 |
| O6-C7-N8 | 115.0 |
| C7-N8-C9 | 112.7 |
| C7-N8-C10 | 113.9 |
| C9-N8-C10 | 111.3 |

### C#CC(=O)CCC(C)=O

| bond | length (Å) |
| --- | --- |
| C1#C2 | 1.206 |
| C2-C3 | 1.456 |
| C3=O4 | 1.212 |
| C3-C5 | 1.509 |
| C5-C6 | 1.514 |
| C6-C7 | 1.518 |
| C7-C8 | 1.502 |
| C7=O9 | 1.211 |

| angle | value (degrees) |
| --- | --- |
| C1-C2-C3 | 178.0 |
| C2-C3-O4 | 121.3 |
| C2-C3-C5 | 115.8 |
| O4-C3-C5 | 122.9 |
| C3-C5-C6 | 111.0 |
| C5-C6-C7 | 111.6 |
| C6-C7-C8 | 116.6 |
| C6-C7-O9 | 121.0 |
| C8-C7-O9 | 122.5 |